**Conformers, calculated (gas phase, atoms numbered as in the SMILES, hydrogens last, from a machine-learned potential, ±0.1 kcal/mol)**

CSc1cccc(CCC(F)(F)F)c1:

conformer: shape, relative energy (kcal/mol)
- 1: C1-S2-C3-C4 0°; C6-C7-C8-C9 87°; C7-C8-C9-C10 -179°; C8-C9-C10-F11 -180°, 0.00
- 2: C1-S2-C3-C4 -54°; C6-C7-C8-C9 -91°; C7-C8-C9-C10 -180°; C8-C9-C10-F11 -180°, 1.06
- 3: C1-S2-C3-C4 -125°; C6-C7-C8-C9 -87°; C7-C8-C9-C10 180°; C8-C9-C10-F11 -60°, 1.10
- 4: C1-S2-C3-C4 -110°; C6-C7-C8-C9 -83°; C7-C8-C9-C10 180°; C8-C9-C10-F11 -180°, 1.17

CSc1cccc(CCC(N)=O)c1:

- 1: C1-S2-C3-C4 -179°; C6-C7-C8-C9 88°; C7-C8-C9-C10 62°; C8-C9-C10-N11 -125°; C9-C10-N11-H24 14°, 0.00
- 2: C1-S2-C3-C4 178°; C6-C7-C8-C9 -91°; C7-C8-C9-C10 -66°; C8-C9-C10-N11 134°; C9-C10-N11-H24 -177°, 0.01
- 3: C1-S2-C3-C4 -5°; C6-C7-C8-C9 -93°; C7-C8-C9-C10 64°; C8-C9-C10-N11 -125°; C9-C10-N11-H24 172°, 0.78
- 4: C1-S2-C3-C4 -59°; C6-C7-C8-C9 -90°; C7-C8-C9-C10 67°; C8-C9-C10-N11 -135°; C9-C10-N11-H24 175°, 1.63
- 5: C1-S2-C3-C4 -119°; C6-C7-C8-C9 -89°; C7-C8-C9-C10 67°; C8-C9-C10-N11 -132°; C9-C10-N11-H24 13°, 1.70

CSc1cccc(CCCN)c1:

- 1: C1-S2-C3-C4 -60°; C6-C7-C8-C9 -98°; C7-C8-C9-C10 61°; C8-C9-C10-N11 60°; C9-C10-N11-H25 67°, 0.00
- 2: C1-S2-C3-C4 -125°; C6-C7-C8-C9 -96°; C7-C8-C9-C10 62°; C8-C9-C10-N11 60°; C9-C10-N11-H25 -176°, 0.05
- 3: C1-S2-C3-C4 -65°; C6-C7-C8-C9 -82°; C7-C8-C9-C10 -62°; C8-C9-C10-N11 -60°; C9-C10-N11-H25 -69°, 0.08
- 4: C1-S2-C3-C4 -122°; C6-C7-C8-C9 -67°; C7-C8-C9-C10 -58°; C8-C9-C10-N11 -61°; C9-C10-N11-H25 -166°, 0.64
- 5: C1-S2-C3-C4 -122°; C6-C7-C8-C9 71°; C7-C8-C9-C10 59°; C8-C9-C10-N11 61°; C9-C10-N11-H25 168°, 0.69